## Geometry, calculated (isolated molecules, Å, at the energy minimum)

55
C18H33N3O
H -2.8487 1.4704 1.9405
C -1.7933 1.2763 2.1557
C -0.9252 1.9980 1.1323
H -0.5984 1.9530 -1.0171
C -3.9265 -2.0768 -1.6897
H -4.2048 -1.0733 -2.0234
O 2.2491 -1.9987 -1.7413
H -0.6309 -0.0471 -2.4832
N 3.2330 -1.3821 -0.9285
H 0.1277 1.8635 1.3931
H -1.0696 -2.5448 -1.0813
C 2.8221 -0.2560 -0.4821
C -1.7953 -0.8119 0.7124
H 1.3236 0.2722 -1.8895
H 0.5859 -1.3877 -0.1991
H -2.1691 -0.7494 2.8117
H -4.7722 -2.7156 -1.9563
H 3.5976 2.1355 -1.0561
H 3.0812 2.4455 3.1218
H -1.4556 -1.8501 0.7433
H -2.2350 1.6277 -0.5200
C 3.1734 0.6674 1.8392
C -3.8162 -2.0468 -0.1597
H -3.5697 -0.0175 0.0107
H 2.7034 -2.7944 -2.0258
C -0.9541 -0.0758 -0.3669
H -0.5922 -2.3246 -2.7312
C 3.7553 0.4927 0.4168
H -2.8508 -2.3323 -3.5210
H 4.0535 3.8221 1.0464
N 0.4474 -0.3957 -0.0416
H -1.1265 3.0708 1.1400
C -1.1895 1.4353 -0.2580
H 2.4619 3.0996 0.8389
H -3.2579 -2.9148 0.1992
H -4.8267 -2.1497 0.2431
H 1.4574 1.3669 -0.5083
H 4.7022 2.0015 2.5865
H -1.6014 1.6568 3.1600
H -2.6761 -3.6684 -2.4091
H -2.3068 -0.0949 -2.0376
C -2.7052 -2.5773 -2.4658
C -1.3317 -0.5174 -1.7911
C 3.6529 2.0465 2.2851
N -3.2284 -0.8592 0.4508
H 2.0822 0.6491 1.7942
C -1.5298 -0.2222 2.1037
C -1.3521 -2.0357 -2.0047
H -0.4892 -0.4092 2.3732
C 4.0457 1.9376 -0.0824
H 4.6830 -0.0758 0.4631
C 3.5176 2.8749 1.0102
H 3.4836 -0.1408 2.4993
H 5.1217 2.0654 -0.1978
C 1.4677 0.3174 -0.8029

Structure: O/N=C(\CN[C@@]12CCCCCN[C@@H]1CCCC2)C1CCCC1

25
C11H6Cl2N2O4
H 0.2506 2.5923 -1.1701
O -1.9696 -1.0286 2.5048
C -1.1584 -0.0833 0.0349
Cl 3.5927 -0.8956 -0.9530
O 0.7853 -0.3124 -2.5871
C 1.8696 -3.1061 -0.8060
C 1.0683 -1.4234 -1.9158
C -0.1900 1.8608 -0.5162
C -0.3814 1.8860 0.8422
N 0.6782 -3.4966 -1.1733
C 2.1829 -1.7896 -1.2377
C -1.4035 0.2020 2.5293
C -0.5303 0.2183 -2.3454
H 0.5355 4.6976 3.0440
H -0.6111 1.0513 -3.0339
H -1.5741 -1.0629 -0.1234
C -0.0314 2.9624 1.6992
C -1.0015 0.6385 1.1920
H -2.1952 -1.2302 3.4209
Cl 2.8690 -4.1230 0.1058
O 0.1611 -2.4100 -1.9024
O -1.2624 0.8305 3.5455
H -1.2811 -0.5377 -2.5572
N -0.6765 0.6684 -1.0024
C 0.2733 3.8913 2.4055

Structure: C#Cc1cn(COc2onc(Cl)c2Cl)cc1C(=O)O

30
C11H11F3N4O
H 2.1900 1.9868 -1.7100
C -3.1166 -1.5687 0.5856
H -5.4821 -1.4451 -1.5977
F 3.4262 3.8461 -0.2600
N -3.7522 -1.1637 -0.5185
H -1.2791 -1.1491 -1.0454
H 1.7443 -1.6343 0.5839
H 3.3689 -0.2958 -1.1949
F 3.6376 3.2551 1.7900
H -5.1466 -3.7600 1.7782
C -4.7463 -3.0040 1.1157
H 2.3110 1.1979 1.2853
C 0.2318 -0.1019 0.1790
C -4.9285 -1.7524 -0.7200
C 2.5115 0.0254 -0.6233
N -3.5699 -2.4844 1.4448
H 0.2955 0.1663 1.2323
C 4.1039 3.0339 0.5567
C 0.3480 1.1642 -0.6988
C 2.7145 1.1906 0.2821
C 1.8325 1.3453 -0.9198
H 1.1929 -1.5836 -1.0907
N -1.8999 -0.9663 0.9154
H -0.1372 0.9960 -1.6635
H -0.1348 2.0198 -0.2284
C 1.4437 -0.9678 -0.2236
O 4.0160 1.7426 0.2002
F 5.3768 3.3820 0.5224
C -1.0657 -0.7962 -0.0308
N -5.4860 -2.6790 0.0540

Structure: FC(F)(F)O[C@H]1[C@@H]2C[C@@H](/C=N/c3ncncn3)C[C@@H]21

25
C10H13OP
C 0.2839 0.9910 -0.3375
C -2.3959 -0.2511 -3.5153
C -1.0332 1.1298 -2.4955
H -1.1819 2.7522 -3.9371
C 0.6196 -0.3882 4.0047
H 0.2649 2.5788 -1.6867
C 2.7086 -1.5305 2.5598
H 3.4151 -1.3446 3.3685
H -2.9139 -1.1881 -3.5987
H -0.8205 -0.8731 -0.4433
H -2.8864 1.0181 -5.2082
H 2.1862 -2.4687 2.7543
H 3.2691 -1.6224 1.6310
C -0.1266 1.5918 -1.4756
H 0.9820 1.5405 0.2810
C -1.4677 1.7630 -3.6259
P 1.5406 -0.1145 2.4362
C -2.3547 0.8624 -4.2871
H -0.2280 0.2931 4.0546
O -1.6010 -0.1103 -2.4220
H -0.0283 -1.8553 1.5613
H 1.2780 -0.1767 4.8472
C -0.1118 -0.3150 0.1525
H 0.2578 -1.4144 4.0869
C 0.3441 -0.8679 1.2950

Structure: CP(C)/C=C\C=C/c1ccco1

20
C6H10NOPS
H -0.5825 -2.7094 1.7165
H -1.8143 0.4243 -1.5333
S 0.1820 1.7318 -2.3858
C 0.2330 1.6356 -0.7635
C -1.6514 0.1688 -0.4882
H 2.0368 2.7735 -0.5829
H 0.8123 3.1304 0.6437
H -2.5363 0.4227 0.0922
O -0.5958 0.9991 0.0482
C 1.9275 1.4039 1.0036
H -0.1306 -0.9960 1.7458
H -1.8093 -1.4961 2.0650
H 1.0564 -1.0661 -0.5363
H 0.3289 -1.5457 -2.0885
P -1.3290 -1.6389 -0.3102
C -0.9161 -1.7008 1.4758
N 2.4228 0.6450 1.7208
C 0.3575 -1.7492 -1.0196
H 0.7176 -2.7672 -0.8745
C 1.2907 2.3346 0.0711

Structure: CP(C)COC(=S)CC#N